Geometry of O=C/C=C/C(=O)OCC(=O)O, C6H6O5 (calculated, isolated molecules, Å, at the energy minimum)

Rotational constants (GHz): 3.773, 0.409, 0.402

17
C6H6O5
O -0.86 0.90 0.27
O 0.02 -0.38 -1.35
O -3.82 -0.88 -0.65
O -2.12 -1.48 0.69
C -2.65 -0.68 -0.02
C 1.42 0.43 0.41
O 4.88 -0.35 0.35
H -2.79 1.44 0.10
H 2.59 -0.68 -0.95
H 1.38 1.01 1.32
C 0.15 0.24 -0.34
C 2.56 -0.10 -0.04
H 3.72 0.68 1.64
C 3.81 0.09 0.71
H -4.11 -1.77 -0.42
H -2.07 0.83 -1.41
C -2.12 0.70 -0.33